One bond to hydrogen stretched or pressed, computed positions (Å) and forces (eV/Å, ±0.009). Atoms in the order of the SMILES, hydrogens last

| molecule | bond | relaxed length (Å) | length (Å) | force on H, away from its neighbour (eV/Å) | energy above the relaxed shape (eV) |
| --- | --- | --- | --- | --- | --- |
| CC(C)CC(=S)Cc1ccccc1 | C10–H26 | 1.081 | 1.405 | -4.759 | 1.038 |
| CC(=O)O[SiH2]OCCN | C1–H10 | 1.089 | 1.002 | 3.745 | 0.150 |
| C[Si](C)(C)[C@H](N)C(=O)NCC=O | C3–H18 | 1.091 | 1.418 | -4.468 | 0.989 |
| O=C[C@H]([SiH3])/C=C/CO | C7–H16 | 1.089 | 0.958 | 6.366 | 0.365 |
| CC(=O)CN(C)C(=O)CC(N)=O | C1–H13 | 1.086 | 0.956 | 6.473 | 0.369 |
| C=C(CO)CO/C=C/c1ccccc1 | C5–H20 | 1.092 | 0.961 | 6.283 | 0.360 |
| C=C(C)C1=C[C@H]1c1ccco1 | C8–H19 | 1.075 | 1.184 | -2.910 | 0.175 |

**CC(C)CC(=S)Cc1ccccc1**

{"atoms": ["C", "C", "C", "C", "C", "S", "C", "C", "C", "C", "C", "C", "C", "H", "H", "H", "H", "H", "H", "H", "H", "H", "H", "H", "H", "H", "H", "H", "H"],
 "positions": [[0.627, -0.41, 1.824], [-0.687, 0.274, 2.177], [-1.587, -0.66, 2.978], [-1.419, 0.736, 0.917], [-0.728, 1.806, 0.11], [-0.006, 3.098, 0.78], [-0.742, 1.596, -1.385], [0.209, 0.476, -1.743], [1.586, 0.696, -1.68], [2.478, -0.33, -1.964], [2.005, -1.592, -2.311], [0.636, -1.819, -2.378], [-0.257, -0.789, -2.095], [1.137, -0.748, 2.726], [0.447, -1.282, 1.191], [1.298, 0.26, 1.288], [-0.472, 1.161, 2.777], [-2.515, -0.168, 3.264], [-1.84, -1.546, 2.393], [-1.085, -0.995, 3.886], [-2.397, 1.142, 1.196], [-1.609, -0.129, 0.276], [-1.754, 1.325, -1.697], [-0.453, 2.518, -1.883], [1.953, 1.675, -1.398], [3.861, -0.09, -1.899], [2.698, -2.39, -2.531], [0.26, -2.795, -2.652], [-1.323, -0.968, -2.155]],
 "forces": [[-0.021, -0.015, 0.009], [-0.012, 0.026, 0.014], [0.053, 0.004, 0.002], [0.014, -0.017, 0.013], [0.015, 0.018, -0.011], [-0.008, -0.003, -0.004], [-0.015, 0.003, 0.009], [0.014, -0.107, -0.039], [0.35, 0.148, 0.049], [3.982, 0.712, 0.187], [0.371, -0.031, -0.012], [-0.059, 0.136, 0.04], [0.014, -0.013, -0.007], [0.004, -0.003, -0.001], [0.005, -0.001, -0.001], [0.008, 0.008, -0.01], [-0.002, -0.013, -0.003], [-0.027, 0.012, 0.006], [-0.006, -0.015, -0.01], [-0.007, 0.004, -0.01], [-0.012, 0.002, 0.004], [-0.001, -0.004, -0.001], [0.026, 0.0, 0.005], [0.006, 0.007, -0.002], [-0.025, -0.007, -0.005], [-4.684, -0.814, -0.215], [-0.002, -0.017, -0.001], [0.022, -0.016, -0.005], [-0.002, -0.001, -0.001]]}

**CC(=O)O[SiH2]OCCN**

{"atoms": ["C", "C", "O", "O", "Si", "O", "C", "C", "N", "H", "H", "H", "H", "H", "H", "H", "H", "H", "H", "H"],
 "positions": [[1.763, -3.15, 1.612], [0.999, -1.886, 1.353], [0.016, -1.54, 1.961], [1.535, -1.159, 0.359], [0.808, 0.297, -0.095], [-0.603, -0.188, -0.761], [-1.783, 0.577, -0.707], [-1.583, 1.872, -1.469], [-0.4, 2.528, -0.912], [2.696, -2.918, 1.893], [1.27, -3.727, 2.387], [1.833, -3.727, 0.693], [0.675, 1.097, 1.126], [1.803, 0.783, -1.052], [-2.047, 0.788, 0.335], [-2.588, -0.01, -1.147], [-2.489, 2.482, -1.43], [-1.377, 1.633, -2.512], [-0.634, 3.061, -0.085], [0.022, 3.163, -1.572]],
 "forces": [[-3.296, -0.816, -1.0], [-0.091, -0.038, -0.025], [0.003, 0.019, 0.003], [0.021, -0.016, 0.022], [-0.006, 0.006, -0.014], [0.008, -0.011, -0.003], [-0.01, 0.018, -0.019], [0.011, -0.016, -0.02], [-0.014, -0.015, 0.023], [3.489, 0.857, 1.056], [-0.043, 0.0, -0.038], [-0.078, -0.014, -0.014], [-0.001, 0.005, 0.009], [-0.001, -0.001, 0.002], [0.002, 0.003, 0.015], [-0.002, -0.003, 0.001], [-0.003, 0.0, 0.0], [-0.001, 0.006, 0.016], [0.0, 0.0, 0.005], [0.011, 0.014, -0.02]]}

**C[Si](C)(C)[C@H](N)C(=O)NCC=O**

{"atoms": ["C", "Si", "C", "C", "C", "N", "C", "O", "N", "C", "C", "O", "H", "H", "H", "H", "H", "H", "H", "H", "H", "H", "H", "H", "H", "H", "H", "H"],
 "positions": [[0.212, 1.93, 0.437], [0.284, 1.07, -1.216], [2.003, 1.108, -1.921], [-0.936, 1.852, -2.399], [-0.239, -0.753, -0.977], [-1.692, -0.873, -0.822], [0.5, -1.255, 0.24], [1.71, -1.448, 0.23], [-0.25, -1.424, 1.349], [0.355, -1.786, 2.592], [-0.677, -1.889, 3.676], [-1.852, -1.676, 3.507], [-0.772, 1.82, 0.894], [0.955, 1.517, 1.121], [0.415, 2.997, 0.326], [2.38, 2.131, -1.978], [2.673, 0.523, -1.291], [2.036, 0.555, -3.226], [-1.016, 1.283, -3.327], [-1.933, 1.941, -1.964], [-0.607, 2.86, -2.66], [0.168, -1.314, -1.826], [-1.998, -1.823, -0.991], [-2.179, -0.286, -1.483], [-1.234, -1.203, 1.316], [0.881, -2.743, 2.521], [1.112, -1.059, 2.906], [-0.287, -2.177, 4.666]],
 "forces": [[0.073, 0.052, 0.002], [-0.138, -0.14, -0.267], [0.031, -1.416, -3.36], [0.017, 0.023, 0.013], [0.012, 0.0, -0.017], [0.0, -0.001, -0.004], [-0.01, -0.023, 0.024], [0.004, 0.022, -0.006], [-0.01, 0.005, -0.011], [-0.005, -0.008, 0.027], [0.025, -0.012, -0.008], [-0.016, 0.011, -0.007], [0.005, -0.016, -0.018], [-0.006, 0.001, 0.011], [-0.002, -0.02, 0.008], [0.033, -0.087, -0.285], [0.066, -0.155, -0.252], [-0.088, 1.746, 4.112], [0.012, 0.002, 0.007], [-0.011, 0.003, 0.005], [-0.007, -0.02, 0.004], [0.002, 0.024, 0.01], [0.006, 0.017, 0.003], [0.002, -0.009, 0.006], [0.0, -0.002, 0.0], [0.002, 0.002, 0.001], [0.001, -0.003, -0.001], [0.004, 0.003, 0.003]]}

**O=C[C@H]([SiH3])/C=C/CO**

{"atoms": ["O", "C", "C", "Si", "C", "C", "C", "O", "H", "H", "H", "H", "H", "H", "H", "H", "H", "H"],
 "positions": [[-1.137, 2.558, 0.958], [-0.414, 2.438, -0.003], [0.028, 1.125, -0.575], [-1.036, 0.758, -2.109], [-0.102, -0.022, 0.373], [0.732, -1.063, 0.419], [0.565, -2.198, 1.377], [1.689, -2.332, 2.24], [-0.058, 3.329, -0.55], [1.05, 1.233, -0.951], [-2.388, 0.387, -1.659], [-0.41, -0.359, -2.837], [-1.105, 1.949, -2.978], [-0.958, 0.015, 1.039], [1.598, -1.104, -0.234], [0.51, -3.032, 0.908], [-0.357, -2.069, 1.948], [1.801, -1.497, 2.698]],
 "forces": [[-0.016, 0.002, 0.021], [0.018, -0.021, -0.024], [-0.021, 0.015, -0.017], [0.019, 0.001, 0.016], [0.015, 0.028, -0.019], [-0.038, 0.092, 0.04], [0.321, 5.271, 2.954], [0.058, 0.074, 0.082], [0.002, 0.003, -0.002], [-0.004, -0.002, 0.003], [-0.009, 0.001, -0.003], [-0.003, -0.001, 0.001], [0.002, -0.001, 0.0], [0.01, -0.001, 0.001], [0.001, -0.004, -0.004], [-0.351, -5.541, -3.115], [-0.019, 0.097, 0.049], [0.015, -0.016, 0.014]]}

**CC(=O)CN(C)C(=O)CC(N)=O**

{"atoms": ["C", "C", "O", "C", "N", "C", "C", "O", "C", "C", "N", "O", "H", "H", "H", "H", "H", "H", "H", "H", "H", "H", "H", "H"],
 "positions": [[1.507, 0.42, -2.397], [0.401, -0.057, -1.503], [0.118, -1.224, -1.359], [-0.345, 1.031, -0.73], [-1.337, 0.511, 0.178], [-2.582, 0.052, -0.42], [-1.001, -0.009, 1.391], [-1.731, -0.77, 2.007], [0.339, 0.4, 1.98], [1.452, -0.467, 1.412], [1.339, -1.78, 1.716], [2.358, -0.003, 0.741], [1.766, -0.279, -2.996], [2.352, 0.679, -1.757], [1.215, 1.31, -2.954], [0.399, 1.633, -0.21], [-0.835, 1.689, -1.451], [-3.313, -0.095, 0.367], [-2.935, 0.815, -1.113], [-2.437, -0.887, -0.951], [0.255, 0.228, 3.05], [0.593, 1.438, 1.798], [0.463, -2.122, 2.071], [1.927, -2.419, 1.211]],
 "forces": [[-1.671, 4.528, 3.879], [-0.024, 0.105, 0.09], [0.024, -0.003, -0.038], [-0.026, -0.008, 0.006], [-0.007, 0.002, -0.046], [0.015, 0.025, 0.025], [-0.024, 0.005, 0.018], [0.011, 0.0, -0.003], [0.002, -0.052, 0.021], [0.003, 0.041, -0.007], [0.011, -0.018, 0.003], [0.002, -0.005, 0.0], [1.745, -4.731, -4.059], [-0.045, 0.069, 0.044], [-0.015, 0.045, 0.076], [0.009, 0.0, -0.004], [0.006, -0.007, 0.008], [-0.007, -0.005, 0.0], [0.004, -0.004, 0.004], [0.001, -0.015, -0.009], [-0.002, 0.011, -0.004], [0.01, 0.02, -0.008], [-0.019, -0.007, 0.008], [-0.002, 0.004, -0.002]]}

**C=C(CO)CO/C=C/c1ccccc1**

{"atoms": ["C", "C", "C", "O", "C", "O", "C", "C", "C", "C", "C", "C", "C", "C", "H", "H", "H", "H", "H", "H", "H", "H", "H", "H", "H", "H", "H", "H"],
 "positions": [[-0.157, 3.396, 0.25], [-0.925, 2.613, -0.506], [-0.763, 2.509, -1.998], [-2.0, 2.607, -2.686], [-2.044, 1.8, 0.085], [-2.234, 0.556, -0.588], [-1.333, -0.428, -0.337], [-0.247, -0.36, 0.441], [0.653, -1.499, 0.667], [1.97, -1.251, 1.066], [2.863, -2.293, 1.279], [2.456, -3.609, 1.097], [1.144, -3.872, 0.712], [0.25, -2.83, 0.508], [0.59, 4.042, -0.191], [-0.26, 3.417, 1.327], [-0.263, 1.567, -2.241], [-0.137, 3.324, -2.356], [-2.468, 1.781, -2.538], [-1.911, 1.651, 1.025], [-2.987, 2.326, -0.058], [-1.606, -1.327, -0.872], [0.036, 0.574, 0.904], [2.294, -0.228, 1.205], [3.877, -2.077, 1.586], [3.148, -4.423, 1.263], [0.812, -4.893, 0.586], [-0.775, -3.056, 0.247]],
 "forces": [[-0.028, -0.034, -0.016], [-0.012, 0.041, -0.143], [0.012, 0.055, 0.02], [0.018, -0.001, 0.006], [-0.84, 1.039, -5.82], [-0.023, -0.115, -0.137], [-0.049, 0.025, -0.005], [0.024, -0.057, 0.008], [0.004, 0.044, 0.002], [-0.007, -0.017, 0.003], [-0.003, 0.007, 0.0], [-0.007, -0.032, -0.015], [0.007, 0.013, 0.009], [0.007, -0.013, 0.007], [0.009, -0.009, 0.005], [0.0, 0.017, 0.022], [0.0, -0.01, -0.003], [-0.009, -0.02, -0.002], [-0.005, -0.004, 0.001], [0.898, -1.003, 6.137], [0.002, 0.019, -0.092], [0.003, 0.005, 0.004], [0.002, 0.029, 0.019], [-0.001, 0.011, -0.002], [0.005, 0.004, 0.001], [-0.004, 0.01, 0.002], [0.0, -0.003, -0.001], [-0.004, 0.002, -0.006]]}

**C=C(C)C1=C[C@H]1c1ccco1**

{"atoms": ["C", "C", "C", "C", "C", "C", "C", "C", "C", "C", "O", "H", "H", "H", "H", "H", "H", "H", "H", "H", "H"],
 "positions": [[-1.557, -1.487, 1.202], [-0.235, -1.439, 1.411], [0.576, -2.603, 1.896], [0.475, -0.21, 1.153], [1.568, 0.491, 1.074], [0.308, 1.199, 0.65], [0.05, 1.43, -0.782], [0.513, 0.851, -1.922], [-0.143, 1.518, -3.006], [-0.95, 2.448, -2.444], [-0.846, 2.41, -1.086], [-2.09, -0.617, 0.847], [-2.118, -2.394, 1.379], [1.368, -2.839, 1.186], [1.053, -2.368, 2.848], [-0.049, -3.484, 2.027], [2.634, 0.583, 1.148], [-0.132, 1.95, 1.3], [1.3, -0.032, -1.983], [-0.029, 1.329, -4.059], [-1.625, 3.181, -2.843]],
 "forces": [[-0.051, -0.04, 0.008], [0.04, 0.006, -0.007], [-0.018, -0.007, 0.009], [0.034, 0.038, 0.009], [-0.045, -0.026, -0.001], [0.005, -0.006, 0.031], [0.068, -0.062, 0.044], [1.803, -2.028, -0.18], [0.03, -0.044, -0.067], [0.036, -0.04, 0.015], [0.003, -0.008, -0.013], [-0.002, 0.012, -0.007], [0.015, 0.015, -0.006], [0.006, -0.002, -0.006], [0.003, 0.001, -0.005], [0.005, 0.007, 0.005], [0.014, -0.001, 0.003], [-0.001, -0.003, -0.012], [-1.934, 2.168, 0.169], [0.001, 0.007, 0.015], [-0.01, 0.011, -0.005]]}